**Interaction energies (computed, gas phase, molecules kept rigid in the shapes that they have in contact, zero with the same shapes far apart, ±0.4 kJ/mol)**

N#Cc1ccccc1 and O=CC=O, N···C

{"distance_angstrom": 2.56, "interaction_energy_kj_per_mol": -12.7}
{"distance_angstrom": 2.76, "interaction_energy_kj_per_mol": -21.1}
{"distance_angstrom": 2.96, "interaction_energy_kj_per_mol": -23.1}
{"distance_angstrom": 3.16, "interaction_energy_kj_per_mol": -22.0}
{"distance_angstrom": 3.36, "interaction_energy_kj_per_mol": -19.6}
{"distance_angstrom": 3.66, "interaction_energy_kj_per_mol": -15.6}
{"distance_angstrom": 3.96, "interaction_energy_kj_per_mol": -12.1}
{"distance_angstrom": 4.46, "interaction_energy_kj_per_mol": -7.9}
{"distance_angstrom": 4.96, "interaction_energy_kj_per_mol": -5.2}
{"distance_angstrom": 5.96, "interaction_energy_kj_per_mol": -2.4}
{"distance_angstrom": 6.96, "interaction_energy_kj_per_mol": -1.4}
{"distance_angstrom": 8.96, "interaction_energy_kj_per_mol": -0.6}

C[C@@H](O)CC=O and S, O···S

{"distance_angstrom": 3.10, "interaction_energy_kj_per_mol": -7.6}
{"distance_angstrom": 3.30, "interaction_energy_kj_per_mol": -14.3}
{"distance_angstrom": 3.50, "interaction_energy_kj_per_mol": -15.8}
{"distance_angstrom": 3.70, "interaction_energy_kj_per_mol": -14.9}
{"distance_angstrom": 3.90, "interaction_energy_kj_per_mol": -13.0}
{"distance_angstrom": 4.20, "interaction_energy_kj_per_mol": -10.0}
{"distance_angstrom": 4.50, "interaction_energy_kj_per_mol": -7.3}
{"distance_angstrom": 5.00, "interaction_energy_kj_per_mol": -4.3}
{"distance_angstrom": 5.50, "interaction_energy_kj_per_mol": -2.6}
{"distance_angstrom": 6.50, "interaction_energy_kj_per_mol": -1.0}
{"distance_angstrom": 7.50, "interaction_energy_kj_per_mol": -0.4}
{"distance_angstrom": 9.50, "interaction_energy_kj_per_mol": -0.1}

CCSSC[SiH3] and CC(=O)O, S···H

{"distance_angstrom": 1.94, "interaction_energy_kj_per_mol": -11.1}
{"distance_angstrom": 2.14, "interaction_energy_kj_per_mol": -22.8}
{"distance_angstrom": 2.34, "interaction_energy_kj_per_mol": -25.4}
{"distance_angstrom": 2.54, "interaction_energy_kj_per_mol": -24.0}
{"distance_angstrom": 2.74, "interaction_energy_kj_per_mol": -21.1}
{"distance_angstrom": 3.04, "interaction_energy_kj_per_mol": -16.3}
{"distance_angstrom": 3.34, "interaction_energy_kj_per_mol": -12.1}
{"distance_angstrom": 3.84, "interaction_energy_kj_per_mol": -7.2}
{"distance_angstrom": 4.34, "interaction_energy_kj_per_mol": -4.3}
{"distance_angstrom": 5.34, "interaction_energy_kj_per_mol": -1.7}
{"distance_angstrom": 6.34, "interaction_energy_kj_per_mol": -0.6}
{"distance_angstrom": 8.34, "interaction_energy_kj_per_mol": -0.1}

C=COCCCl and c1ccoc1, Cl···C

{"distance_angstrom": 3.54, "interaction_energy_kj_per_mol": -10.3}
{"distance_angstrom": 3.74, "interaction_energy_kj_per_mol": -16.5}
{"distance_angstrom": 3.94, "interaction_energy_kj_per_mol": -17.9}
{"distance_angstrom": 4.14, "interaction_energy_kj_per_mol": -17.1}
{"distance_angstrom": 4.34, "interaction_energy_kj_per_mol": -15.3}
{"distance_angstrom": 4.64, "interaction_energy_kj_per_mol": -12.2}
{"distance_angstrom": 4.94, "interaction_energy_kj_per_mol": -9.5}
{"distance_angstrom": 5.44, "interaction_energy_kj_per_mol": -6.1}
{"distance_angstrom": 5.94, "interaction_energy_kj_per_mol": -3.9}
{"distance_angstrom": 6.94, "interaction_energy_kj_per_mol": -1.7}
{"distance_angstrom": 7.94, "interaction_energy_kj_per_mol": -0.9}
{"distance_angstrom": 9.94, "interaction_energy_kj_per_mol": -0.3}

CNC(=O)O and Nc1ccccc1, H···N

{"distance_angstrom": 1.43, "interaction_energy_kj_per_mol": -19.7}
{"distance_angstrom": 1.63, "interaction_energy_kj_per_mol": -45.4}
{"distance_angstrom": 1.83, "interaction_energy_kj_per_mol": -51.0}
{"distance_angstrom": 2.03, "interaction_energy_kj_per_mol": -48.0}
{"distance_angstrom": 2.23, "interaction_energy_kj_per_mol": -41.8}
{"distance_angstrom": 2.53, "interaction_energy_kj_per_mol": -31.8}
{"distance_angstrom": 2.83, "interaction_energy_kj_per_mol": -23.3}
{"distance_angstrom": 3.33, "interaction_energy_kj_per_mol": -13.7}
{"distance_angstrom": 3.83, "interaction_energy_kj_per_mol": -8.2}
{"distance_angstrom": 4.83, "interaction_energy_kj_per_mol": -3.2}
{"distance_angstrom": 5.83, "interaction_energy_kj_per_mol": -1.4}
{"distance_angstrom": 7.83, "interaction_energy_kj_per_mol": -0.4}

O=C=CBr and CC(=O)O, Br···H

{"distance_angstrom": 2.17, "interaction_energy_kj_per_mol": -8.0}
{"distance_angstrom": 2.37, "interaction_energy_kj_per_mol": -21.3}
{"distance_angstrom": 2.57, "interaction_energy_kj_per_mol": -24.2}
{"distance_angstrom": 2.77, "interaction_energy_kj_per_mol": -22.7}
{"distance_angstrom": 2.97, "interaction_energy_kj_per_mol": -19.6}
{"distance_angstrom": 3.27, "interaction_energy_kj_per_mol": -14.7}
{"distance_angstrom": 3.57, "interaction_energy_kj_per_mol": -10.8}
{"distance_angstrom": 4.07, "interaction_energy_kj_per_mol": -6.4}
{"distance_angstrom": 4.57, "interaction_energy_kj_per_mol": -4.0}
{"distance_angstrom": 5.57, "interaction_energy_kj_per_mol": -1.8}
{"distance_angstrom": 6.57, "interaction_energy_kj_per_mol": -0.9}
{"distance_angstrom": 8.57, "interaction_energy_kj_per_mol": -0.3}